**Electron affinities of radicals, calculated (isolated molecules, 298.15 K, ±0.5 kcal/mol)**

radical: anion, electron affinity (kcal/mol)
[NH]CN1CCC(N)C1: [NH-]CN1CCC(N)C1, 25.7
[NH]C1CCN(CN)C1: [NH-]C1CCN(CN)C1, 22.6
[O]C(=O)c1nonc1F: O=C([O-])c1nonc1F, 102.9
N#Cc1csc(C[NH])n1: N#Cc1csc(C[NH-])n1, 43.1